Isomers (computed, gas phase, 298.15 K)

C12H12FN7S2 (±0.3 kcal/mol):

isomer                                                 ΔH relative to the lowest isomer listed (kcal/mol)
N#C[C@@H]1C[C@@H]2NSC[C@@H]2N1C[C@H](F)c1cnc2nsnc2n1   0.0
N#C[C@@H]1C[C@@H]2NSC[C@H]2N1C[C@H](F)c1cnc2nsnc2n1    9.1
N#C[C@@H]1C[C@H]2NSC[C@@H]2N1C[C@@H](F)c1cnc2nsnc2n1   9.3
N#C[C@@H]1C[C@@H]2NSC[C@@H]2N1C[C@@H](F)c1cnc2nsnc2n1  2.0

C5H11BO3Si (±0.2 kcal/mol):

isomer                        ΔH relative to the lowest isomer listed (kcal/mol)
C=C[C@@H](O/C=C/[SiH3])B(O)O  0.0
C=C[C@@H](O/C=C\[SiH3])B(O)O  1.6

C11H20N2 (±0.2 kcal/mol):

isomer                                   ΔH relative to the lowest isomer listed (kcal/mol)
C1C[C@@H]2C[C@@H]3CCN[C@H]3C[C@H]2CN1    1.3
C1C[C@@H]2C[C@@H]3CCN[C@H]3C[C@@H]2CN1   3.8
C1C[C@@H]2C[C@@H]3CCN[C@@H]3C[C@H]2CN1   0.0
C1C[C@@H]2C[C@@H]3CCN[C@@H]3C[C@@H]2CN1  4.8

C14H14N2O (±0.7 kcal/mol):

isomer                      ΔH relative to the lowest isomer listed (kcal/mol)
CC(=O)Nc1ccnc(Cc2ccccc2)c1  0.0
O=CN(Cc1ccccc1)Cc1ccncc1    14.7
OCCc1cccc(/N=C/c2cccnc2)c1  28.1

C7H11NO5 (±0.2 kcal/mol):

isomer                                   ΔH relative to the lowest isomer listed (kcal/mol)
CC(=O)O[C@@H]1CCC[C@@H]([N+](=O)[O-])O1  0.0
CC(=O)O[C@@H]1CCC[C@H]([N+](=O)[O-])O1   1.4

C3H11NSSi (±0.3 kcal/mol):

isomer              ΔH relative to the lowest isomer listed (kcal/mol)
CSC[C@@H](N)[SiH3]  2.0
NCCSC[SiH3]         0.0

C6H14BNO2 (±0.2 kcal/mol):

isomer                      ΔH relative to the lowest isomer listed (kcal/mol)
N[C@@H]1CCC[C@@H](B(O)O)C1  1.4
N[C@@H]1CCC[C@H](B(O)O)C1   0.0

C4H8FPS (±0.17 kcal/mol):

isomer                 ΔH relative to the lowest isomer listed (kcal/mol)
CP(C)[C@@H]1S[C@H]1F   0.0
CP(C)[C@@H]1S[C@@H]1F  0.7